Bond dissociation enthalpy by substituent, computed (isolated molecules, 298.15 K, ±0.4 kcal/mol):

substituent: molecule; product; bond dissociation enthalpy (kcal/mol)
H: COCCCl; CO[CH]CCl + [H]; 92.7
4-aminophenyl: COCC(Cl)c1ccc(N)cc1; CO[CH]C(Cl)c1ccc(N)cc1 + [H]; 92.9
aminomethyl: COCC(Cl)CN; CO[CH]C(Cl)CN + [H]; 93.6
chloro: COCC(Cl)Cl; CO[CH]C(Cl)Cl + [H]; 93.9
fluoro: COCC(F)Cl; CO[CH]C(F)Cl + [H]; 94.5
acetoxy: COCC(Cl)OC(C)=O; CO[CH]C(Cl)OC(C)=O + [H]; 96.0